# Bond strengths (computed, isolated molecules, 298.15 K, some bonds left out, ±0.6 kcal/mol)

## CC(C)c1cc(N)nc(N(C)C)n1

bond	radicals formed	bond dissociation enthalpy (kcal/mol)
C-C	methyl radical, [CH3] + C[CH]c1cc(N)nc(N(C)C)n1	78.8
C-N	C[N]c1nc(N)cc(C(C)C)n1 + methyl radical, [CH3]	82.8
C-H	C[C](C)c1cc(N)nc(N(C)C)n1 + hydrogen atom, [H]	87.9
C-H	[CH2]N(C)c1nc(N)cc(C(C)C)n1 + hydrogen atom, [H]	91.0
C-C	isopropyl radical, C[CH]C + CN(C)c1n[c]cc(N)n1	97.9
N-H	CC(C)c1cc([NH])nc(N(C)C)n1 + hydrogen atom, [H]	99.6
C-N	CC(C)c1cc(N)n[c]n1 + C[N]C	101.8
C-H	[CH2]C(C)c1cc(N)nc(N(C)C)n1 + hydrogen atom, [H]	102.3
C-N	CC(C)c1c[c]nc(N(C)C)n1 + amino radical, [NH2]	106.2
C-H	CC(C)c1[c]c(N)nc(N(C)C)n1 + hydrogen atom, [H]	115.4

## CC(C)c1nc(F)cc(C#N)n1

bond	radicals formed	bond dissociation enthalpy (kcal/mol)
C-C	methyl radical, [CH3] + C[CH]c1nc(F)cc(C#N)n1	77.6
C-H	C[C](C)c1nc(F)cc(C#N)n1 + hydrogen atom, [H]	84.9
C-H	[CH2]C(C)c1nc(F)cc(C#N)n1 + hydrogen atom, [H]	102.6
C-C	isopropyl radical, C[CH]C + N#Cc1cc(F)n[c]n1	103.6
C-H	CC(C)c1nc(F)[c]c(C#N)n1 + hydrogen atom, [H]	117.9
C-C	CC(C)c1n[c]cc(F)n1 + [C]#N	123.9
C-F	CC(C)c1n[c]cc(C#N)n1 + fluorine atom, [F]	125.7

## CC(C)c1nc(N)cc(S(C)(=O)=O)n1

bond	radicals formed	bond dissociation enthalpy (kcal/mol)
C-S	CC(C)c1nc(N)cc([S](=O)=O)n1 + methyl radical, [CH3]	73.2
C-S	CC(C)c1n[c]cc(N)n1 + C[S](=O)=O	76.3
C-C	methyl radical, [CH3] + C[CH]c1nc(N)cc(S(C)(=O)=O)n1	78.5
C-H	C[C](C)c1nc(N)cc(S(C)(=O)=O)n1 + hydrogen atom, [H]	86.5
C-C	isopropyl radical, C[CH]C + CS(=O)(=O)c1cc(N)n[c]n1	101.3
C-H	[CH2]C(C)c1nc(N)cc(S(C)(=O)=O)n1 + hydrogen atom, [H]	102.4
N-H	CC(C)c1nc([NH])cc(S(C)(=O)=O)n1 + hydrogen atom, [H]	102.7
C-H	[CH2]S(=O)(=O)c1cc(N)nc(C(C)C)n1 + hydrogen atom, [H]	104.7
C-N	CC(C)c1n[c]cc(S(C)(=O)=O)n1 + amino radical, [NH2]	108.9
C-H	CC(C)c1nc(N)[c]c(S(C)(=O)=O)n1 + hydrogen atom, [H]	116.7

## CCc1cc(C#N)nc(C(N)=O)n1

bond	radicals formed	bond dissociation enthalpy (kcal/mol)
C-C	methyl radical, [CH3] + [CH2]c1cc(C#N)nc(C(N)=O)n1	80.6
C-H	C[CH]c1cc(C#N)nc(C(N)=O)n1 + hydrogen atom, [H]	88.8
C-C	CCc1cc(C#N)n[c]n1 + N[C]=O	96.7
C-C	ethyl radical, [CH2]C + N#Cc1c[c]nc(C(N)=O)n1	101.3
C-H	[CH2]Cc1cc(C#N)nc(C(N)=O)n1 + hydrogen atom, [H]	102.3
C-N	CCc1cc(C#N)nc([C]=O)n1 + amino radical, [NH2]	102.8
C-H	CCc1[c]c(C#N)nc(C(N)=O)n1 + hydrogen atom, [H]	115.8
N-H	CCc1cc(C#N)nc(C([NH])=O)n1 + hydrogen atom, [H]	116.2
C-C	CCc1c[c]nc(C(N)=O)n1 + [C]#N	123.8

## CCc1cc(C(C)(C)C)nc(NC(C)=O)n1

bond	radicals formed	bond dissociation enthalpy (kcal/mol)
C-C	CCc1cc([C](C)C)nc(NC(C)=O)n1 + methyl radical, [CH3]	76.7
C-C	methyl radical, [CH3] + [CH2]c1cc(C(C)(C)C)nc(NC(C)=O)n1	80.5
C-C	CCc1cc(C(C)(C)C)nc(N[C]=O)n1 + methyl radical, [CH3]	88.6
C-N	CCc1cc(C(C)(C)C)nc([NH])n1 + acetyl radical, C[C]=O	92.4
C-C	CCc1c[c]nc(NC(C)=O)n1 + tert-butyl radical, C[C](C)C	97.2
C-H	[CH2]C(=O)Nc1nc(CC)cc(C(C)(C)C)n1 + hydrogen atom, [H]	98.1
C-C	ethyl radical, [CH2]C + CC(=O)Nc1n[c]cc(C(C)(C)C)n1	99.7
C-H	[CH2]C(C)(C)c1cc(CC)nc(NC(C)=O)n1 + hydrogen atom, [H]	102.5
C-H	[CH2]Cc1cc(C(C)(C)C)nc(NC(C)=O)n1 + hydrogen atom, [H]	102.5
N-H	CCc1cc(C(C)(C)C)nc([N]C(C)=O)n1 + hydrogen atom, [H]	106.6
C-N	CCc1cc(C(C)(C)C)n[c]n1 + CC([NH])=O	112.5
C-H	CCc1[c]c(C(C)(C)C)nc(NC(C)=O)n1 + hydrogen atom, [H]	114.3

## CCc1cc(C(C)=O)nc(S)n1

bond	radicals formed	bond dissociation enthalpy (kcal/mol)
C-C	methyl radical, [CH3] + [CH2]c1cc(C(C)=O)nc(S)n1	80.3
C-S	CCc1cc(C(C)=O)n[c]n1 + sulfanyl radical, [SH]	87.2
C-H	C[CH]c1cc(C(C)=O)nc(S)n1 + hydrogen atom, [H]	88.0
C-C	CCc1cc([C]=O)nc(S)n1 + methyl radical, [CH3]	89.6
S-H	CCc1cc(C(C)=O)nc([S])n1 + hydrogen atom, [H]	89.6
C-C	CCc1c[c]nc(S)n1 + acetyl radical, C[C]=O	92.6
C-H	[CH2]C(=O)c1cc(CC)nc(S)n1 + hydrogen atom, [H]	95.4
C-C	ethyl radical, [CH2]C + CC(=O)c1c[c]nc(S)n1	100.5
C-H	[CH2]Cc1cc(C(C)=O)nc(S)n1 + hydrogen atom, [H]	102.4
C-H	CCc1[c]c(C(C)=O)nc(S)n1 + hydrogen atom, [H]	116.7